Distorted molecules, calculated positions (Å) and forces (eV/Å, ±0.009). Atoms in the order of the SMILES, hydrogens last

# Cc1ccc(/C=C(\O)Cc2ccc(Cl)cc2)cc1

Energy above the relaxed shape: 0.824 eV

C1: at (-3.632, 0.067, -4.320); force (0.148, -3.123, 0.122)
C2: at (-2.728, 0.019, -3.089); force (-2.285, -1.161, -1.280)
C3: at (-3.028, -0.876, -2.054); force (2.533, 1.457, 1.775)
C4: at (-2.157, -0.842, -0.890); force (-1.348, -0.758, -1.482)
C5: at (-1.035, 0.009, -0.822); force (-1.706, -0.723, -1.227)
C6: at (-0.181, 0.009, 0.307); force (1.744, 0.288, 3.502)
C7: at (-0.518, -0.018, 1.642); force (-3.029, -0.354, -2.111)
O8: at (-1.892, -0.066, 2.048); force (2.028, 0.044, -0.142)
C9: at (0.334, -0.031, 2.827); force (0.608, 0.410, -0.376)
C10: at (1.774, 0.018, 2.472); force (1.271, -1.439, 0.448)
C11: at (2.456, 1.216, 2.378); force (1.317, -1.520, -0.724)
C12: at (3.825, 1.192, 2.014); force (-0.220, 2.400, 0.398)
C13: at (4.524, 0.025, 1.833); force (-1.592, 0.374, 0.094)
Cl14: at (6.153, 0.077, 1.440); force (1.289, -0.110, -0.315)
C15: at (3.832, -1.171, 1.942); force (1.526, -2.000, -0.260)
C16: at (2.508, -1.216, 2.283); force (-1.351, 1.546, 0.098)
C17: at (-0.780, 0.806, -1.929); force (-0.161, 0.753, -0.804)
C18: at (-1.638, 0.817, -3.062); force (2.484, 1.139, 1.659)
H19: at (-4.571, -0.514, -4.136); force (0.641, 0.646, -0.012)
H20: at (-3.882, 1.038, -4.613); force (-0.280, 1.501, -0.448)
H21: at (-3.160, -0.487, -5.184); force (-0.272, 0.789, 0.793)
H22: at (-3.884, -1.502, -2.126); force (-0.398, -0.462, 0.147)
H23: at (-2.325, -1.577, -0.099); force (0.003, 0.288, -0.168)
H24: at (0.897, 0.134, 0.189); force (-0.287, -0.060, -0.394)
H25: at (-2.401, 0.008, 1.244); force (-0.360, 0.057, -0.278)
H26: at (0.115, -0.899, 3.404); force (-0.231, -0.810, 0.453)
H27: at (0.051, 0.810, 3.429); force (-0.089, 0.543, 0.423)
H28: at (1.952, 2.130, 2.535); force (-0.369, 0.887, 0.114)
H29: at (4.344, 2.181, 1.913); force (-0.407, -1.145, 0.097)
H30: at (4.432, -2.104, 1.755); force (-0.877, 0.917, 0.304)
H31: at (1.980, -2.159, 2.393); force (0.143, 0.125, -0.075)
H32: at (0.071, 1.491, -1.856); force (-0.273, -0.261, -0.299)
H33: at (-1.397, 1.519, -3.855); force (-0.204, -0.236, -0.034)

# C=CO[C@@H](/C=C/F)C(N)=O

Energy above the relaxed shape: 1.384 eV

C1: at (-1.845, -0.799, 1.442); force (-2.271, -0.616, 2.282)
C2: at (-1.757, 0.230, 0.644); force (-4.544, 2.139, 1.552)
O3: at (-0.851, 0.626, -0.149); force (5.139, -1.793, -3.380)
C4: at (0.211, -0.507, -0.382); force (-0.062, 3.503, -1.736)
C5: at (0.927, -0.161, -1.748); force (-1.506, -1.404, 4.011)
C6: at (0.571, 0.843, -2.482); force (0.500, 0.206, -1.820)
F7: at (1.268, 0.982, -3.637); force (-0.381, 0.615, -0.004)
C8: at (1.230, -0.470, 0.750); force (-2.705, 3.208, -0.321)
N9: at (1.291, 0.707, 1.445); force (-4.220, -1.280, -5.316)
O10: at (1.859, -1.422, 1.002); force (2.385, -3.188, 0.709)
H11: at (-1.132, -1.534, 1.609); force (1.334, -1.077, -0.069)
H12: at (-2.707, -0.871, 2.159); force (0.813, 0.234, -1.151)
H13: at (-2.572, 1.017, 0.592); force (0.629, -1.179, 0.491)
H14: at (-0.274, -1.462, -0.473); force (-0.352, -0.250, 0.279)
H15: at (1.706, -0.848, -1.933); force (0.821, -0.298, -0.637)
H16: at (-0.261, 1.503, -2.364); force (-0.072, 0.318, 0.085)
H17: at (1.905, 0.750, 2.096); force (4.803, 0.525, 5.192)
H18: at (0.732, 1.487, 1.202); force (-0.306, 0.339, -0.165)

# CS(=O)(=O)C/C(O)=C/c1cccs1

Energy above the relaxed shape: 0.837 eV

C1: at (-2.399, 1.630, -1.008); force (0.833, -0.076, -0.824)
S2: at (-2.338, 1.706, 0.710); force (-10.734, -2.158, 1.521)
O3: at (-1.569, 2.746, 1.186); force (3.400, 3.105, 1.084)
O4: at (-3.845, 1.752, 1.157); force (5.056, -0.318, -1.598)
C5: at (-1.760, 0.171, 1.297); force (0.994, -0.434, -0.081)
C6: at (-0.341, -0.001, 0.852); force (0.236, -0.589, 0.042)
O7: at (0.541, 0.956, 1.231); force (-0.018, 0.137, 0.021)
C8: at (0.048, -1.078, 0.147); force (0.032, 0.074, 0.031)
C9: at (1.392, -1.359, -0.316); force (-0.010, -0.002, -0.026)
C10: at (2.570, -0.666, -0.149); force (0.010, -0.009, -0.006)
C11: at (3.670, -1.295, -0.785); force (0.024, 0.011, 0.005)
C12: at (3.325, -2.453, -1.424); force (-0.007, -0.014, -0.005)
S13: at (1.657, -2.784, -1.256); force (0.006, -0.002, -0.008)
H14: at (-2.776, 2.587, -1.361); force (0.028, -0.007, 0.159)
H15: at (-1.368, 1.484, -1.317); force (0.067, -0.012, -0.482)
H16: at (-3.036, 0.821, -1.354); force (0.034, -0.001, 0.227)
H17: at (-2.394, -0.639, 0.945); force (-0.068, 0.190, -0.079)
H18: at (-1.839, 0.243, 2.385); force (-0.064, 0.145, -0.060)
H19: at (0.050, 1.769, 1.432); force (0.199, -0.040, 0.064)
H20: at (-0.715, -1.810, -0.079); force (-0.004, -0.012, 0.003)
H21: at (2.630, 0.251, 0.411); force (0.006, 0.007, 0.005)
H22: at (4.678, -0.908, -0.766); force (-0.017, -0.002, 0.000)
H23: at (3.958, -3.124, -1.979); force (-0.002, 0.006, 0.006)

# C=C[C@@H](OC(=O)CC(=O)O)c1cccs1

Energy above the relaxed shape: 1.005 eV

C1: at (-2.485, -1.110, -1.204); force (-0.019, -0.018, 0.016)
C2: at (-1.331, -1.357, -0.589); force (-0.012, -0.010, -0.007)
C3: at (-0.169, -0.416, -0.646); force (0.015, 0.016, 0.022)
O4: at (0.046, 0.128, 0.696); force (0.011, 0.023, -0.031)
C5: at (-0.673, 1.197, 1.019); force (-0.017, -0.319, 0.219)
O6: at (-1.431, 1.759, 0.255); force (-0.014, 0.060, 0.011)
C7: at (-0.405, 1.610, 2.442); force (-0.732, -2.910, 2.178)
C8: at (-1.172, 2.799, 3.009); force (-0.058, -0.233, 0.217)
O9: at (-1.005, 3.126, 4.151); force (0.016, 0.068, -0.009)
O10: at (-2.009, 3.445, 2.201); force (0.025, -0.019, -0.039)
C11: at (1.109, -1.059, -1.061); force (-0.015, 0.015, 0.003)
C12: at (1.863, -0.745, -2.157); force (0.022, -0.014, -0.005)
C13: at (3.011, -1.573, -2.290); force (-0.011, -0.005, 0.002)
C14: at (3.102, -2.494, -1.287); force (0.003, -0.003, 0.000)
S15: at (1.801, -2.366, -0.184); force (0.015, -0.016, 0.004)
H16: at (-3.307, -1.810, -1.154); force (0.013, 0.015, -0.004)
H17: at (-2.634, -0.199, -1.766); force (0.001, 0.008, -0.011)
H18: at (-1.186, -2.265, -0.017); force (0.005, 0.001, 0.003)
H19: at (-0.389, 0.412, -1.316); force (-0.002, 0.000, -0.018)
H20: at (-0.650, 0.500, 3.285); force (0.795, 3.559, -2.726)
H21: at (0.658, 1.827, 2.541); force (-0.018, -0.244, 0.192)
H22: at (-1.999, 3.010, 1.326); force (-0.014, -0.001, -0.006)
H23: at (1.600, 0.046, -2.842); force (-0.003, 0.007, -0.003)
H24: at (3.732, -1.486, -3.087); force (0.008, 0.004, -0.001)
H25: at (3.869, -3.235, -1.130); force (-0.013, 0.014, -0.005)

# CC#CC/C=C/C(C)=O

Energy above the relaxed shape: 5.963 eV

C1: at (0.299, 1.547, -3.590); force (-3.499, -0.785, -2.400)
C2: at (-0.142, 1.548, -2.222); force (-0.632, 0.679, 5.696)
C3: at (-0.411, 1.720, -0.990); force (1.930, -0.691, -12.165)
C4: at (-0.613, 1.593, 0.284); force (-1.463, 2.212, 11.268)
C5: at (-0.185, 0.353, 0.997); force (-2.825, 2.102, 5.207)
C6: at (0.111, -0.689, 0.358); force (1.126, -6.287, 5.165)
C7: at (0.358, -1.985, 1.087); force (1.177, -8.801, 1.444)
C8: at (0.197, -2.257, 2.691); force (0.589, 2.785, -2.336)
O9: at (0.732, -3.288, 0.591); force (-1.805, 7.681, 0.725)
H10: at (0.408, 0.461, -4.003); force (0.444, 2.051, 0.812)
H11: at (-0.758, 1.883, -4.171); force (3.019, -0.450, 0.983)
H12: at (1.115, 2.264, -3.758); force (-0.333, -0.613, -0.293)
H13: at (-1.733, 1.895, 0.767); force (2.820, -0.622, -1.473)
H14: at (0.150, 2.265, 0.906); force (-1.669, -0.070, -1.270)
H15: at (-0.312, 0.160, 2.328); force (0.202, 1.277, -4.397)
H16: at (0.390, -0.916, -0.515); force (1.321, -0.313, -7.462)
H17: at (-0.824, -2.056, 2.969); force (-0.386, 0.594, 0.277)
H18: at (0.399, -3.266, 3.068); force (0.671, 0.481, -0.807)
H19: at (0.885, -1.409, 2.984); force (-0.690, -1.227, 1.025)

# CC(=O)O[C@@H](COC(F)(F)F)N=O

Energy above the relaxed shape: 0.269 eV

C1: at (1.654, -2.751, -0.354); force (0.838, 1.598, 1.285)
C2: at (0.340, -2.136, -0.688); force (-1.590, -0.277, -0.278)
O3: at (-0.586, -2.624, -1.311); force (1.274, 0.334, 0.570)
O4: at (0.236, -0.889, -0.134); force (0.205, -0.067, 0.089)
C5: at (-0.899, -0.160, -0.513); force (2.320, 1.287, 0.232)
C6: at (-1.151, 0.961, 0.464); force (0.861, 0.233, 0.245)
O7: at (0.017, 1.826, 0.437); force (-0.285, -0.642, 0.597)
C8: at (0.008, 2.849, 1.322); force (-1.165, -0.858, -0.420)
F9: at (-1.035, 3.654, 1.063); force (0.164, 0.153, 0.409)
F10: at (1.114, 3.504, 1.142); force (0.503, 0.436, 0.462)
F11: at (-0.121, 2.456, 2.621); force (0.321, 0.309, -1.112)
N12: at (-0.747, 0.462, -1.859); force (1.195, -0.366, -1.407)
O13: at (0.218, 0.063, -2.505); force (-1.475, 0.533, 1.261)
H14: at (1.884, -2.640, 0.748); force (-0.413, -0.044, -1.239)
H15: at (2.433, -2.171, -0.883); force (-0.317, -0.357, 0.196)
H16: at (1.702, -3.769, -0.616); force (-0.087, -1.083, -0.454)
H17: at (-1.727, -0.768, -0.584); force (-1.979, -1.373, -0.230)
H18: at (-2.003, 1.537, 0.143); force (-0.395, 0.103, -0.082)
H19: at (-1.300, 0.558, 1.468); force (0.031, 0.082, -0.123)